Computed geometry of COC(=O)c1nn(C(F)(F)F)nc1C[C@@H](F)S(N)(=O)=O, C7H8F4N4O4S (isolated molecules, Å, at the energy minimum)

Rotational constants (GHz): 0.437, 0.215, 0.166

28
COC(=O)c1nn(C(F)(F)F)nc1C[C@@H](F)S(N)(=O)=O
C 0.52 0.96 -1.29
N 1.05 -1.93 0.87
C 0.74 -0.65 0.73
C 0.25 2.12 -3.28
H -0.75 2.44 -3.04
N 1.17 -1.41 -1.32
C 0.81 -0.33 -0.64
N -2.06 2.18 1.10
H 0.96 2.89 -3.00
H -1.27 -1.07 2.57
O 0.29 1.97 -0.66
N 1.27 -2.33 -0.38
H -2.24 2.74 1.92
C -1.04 -0.02 2.41
H 0.55 1.24 1.69
O -3.56 0.45 1.99
S -2.33 0.60 1.30
H 1.03 -0.09 2.74
C 1.82 -3.64 -0.65
F -1.18 0.66 3.60
F 1.54 -3.97 -1.89
C 0.39 0.19 1.91
O -2.08 -0.04 0.04
F 1.30 -4.51 0.18
O 0.56 0.89 -2.61
H -1.23 2.40 0.56
H 0.34 1.89 -4.34
F 3.13 -3.63 -0.50